**Heats of reaction, computed (gas phase, 298.15 K, ±3 kJ/mol)**

reaction	type	ΔH (kJ/mol)	ΔG (kJ/mol)
O=CCS(=O)(=O)NCF + methane, C → formaldehyde, C=O + CCS(=O)(=O)NCF	exchange of groups with methane	28.7	21.9
O=CCS(=O)(=O)NCF + methylamine, CN → CN=CCS(=O)(=O)NCF + water, O	imine formation with methylamine	-22.7	-19.7
O=CCS(=O)(=O)NCF + hydrogen peroxide, OO → O=C(O)CS(=O)(=O)NCF + water, O	oxidation of the C(=O)-H group with hydrogen peroxide	-370.1	-363.7
O=CCS(=O)(=O)NCF + chlorine, ClCl → O=CC(Cl)S(=O)(=O)NCF + hydrogen chloride, Cl	chlorination of a saturated carbon	-92.6	-92.3
O=CCS(=O)(=O)NCF + chlorine, ClCl → O=CCS(=O)(=O)NC(F)Cl + hydrogen chloride, Cl	chlorination of a saturated carbon	-109.9	-109.6
O=CCS(=O)(=O)NCF + hydrogen cyanide, C#N → N#CC(O)CS(=O)(=O)NCF	addition of hydrogen cyanide to the carbonyl group	-49.7	-2.4
O=CCS(=O)(=O)NCF + methane, C → acetaldehyde, CC=O + CS(=O)(=O)NCF	exchange of groups with methane	-1.1	-12.0
O=CCS(=O)(=O)NCF + hydroxylamine, NO → O=S(=O)(CC=NO)NCF + water, O	oxime formation	-58.4	-53.8
O=CCS(=O)(=O)NC[N+](=O)[O-] + methanol, CO → COC(O)CS(=O)(=O)NC[N+](=O)[O-]	addition of methanol to the carbonyl group	-53.4	-0.3
O=CCS(=O)(=O)NC[N+](=O)[O-] + 3 hydrogen, [H][H] → NCNS(=O)(=O)CC=O + 2 water, O	reduction of the nitro group with hydrogen	-442.9	-431.0
O=CCS(=O)(=O)NC[N+](=O)[O-] + methane, C → acetaldehyde, CC=O + CS(=O)(=O)NC[N+](=O)[O-]	exchange of groups with methane	1.5	-10.5
O=CCS(=O)(=O)NC[N+](=O)[O-] + chlorine, ClCl → O=CC(Cl)S(=O)(=O)NC[N+](=O)[O-] + hydrogen chloride, Cl	chlorination of a saturated carbon	-81.0	-81.9
O=CCS(=O)(=O)NC[N+](=O)[O-] + hydrogen peroxide, OO → O=C(O)CS(=O)(=O)NC[N+](=O)[O-] + water, O	oxidation of the C(=O)-H group with hydrogen peroxide	-363.1	-355.8
O=CCS(=O)(=O)NC[N+](=O)[O-] + water, O → O=[N+]([O-])CNS(=O)(=O)CC(O)O	hydration of the carbonyl group	-38.5	10.5
O=CCS(=O)(=O)NC[N+](=O)[O-] + hydrogen cyanide, C#N → N#CC(O)CS(=O)(=O)NC[N+](=O)[O-]	addition of hydrogen cyanide to the carbonyl group	-54.1	-6.3
O=CCS(=O)(=O)NC[N+](=O)[O-] + methylamine, CN → CN=CCS(=O)(=O)NC[N+](=O)[O-] + water, O	imine formation with methylamine	-20.6	-17.9
O=CCS(=O)(=O)NCc1ccccc1 + hydrogen peroxide, OO → O=C(O)CS(=O)(=O)NCc1ccccc1 + water, O	oxidation of the C(=O)-H group with hydrogen peroxide	-370.5	-363.9
O=CCS(=O)(=O)NCc1ccccc1 + hydrogen, [H][H] → O=S(=O)(CCO)NCc1ccccc1	hydrogenation of the C=O bond	-88.5	-50.9
O=CCS(=O)(=O)NCc1ccccc1 + water, O → O=S(=O)(CC(O)O)NCc1ccccc1	hydration of the carbonyl group	-30.7	18.3
O=CCS(=O)(=O)NCc1ccccc1 + chlorine, ClCl → O=CC(Cl)S(=O)(=O)NCc1ccccc1 + hydrogen chloride, Cl	chlorination of a saturated carbon	-92.3	-91.9
O=CCS(=O)(=O)NCc1ccccc1 + chlorine, ClCl → O=CCS(=O)(=O)NCc1ccc(Cl)cc1 + hydrogen chloride, Cl	chlorination of the aromatic ring	-115.5	-115.9
O=CCS(=O)(=O)NCc1ccccc1 + methane, C → acetaldehyde, CC=O + CS(=O)(=O)NCc1ccccc1	exchange of groups with methane	1.8	-9.8
O=CCS(=O)(=O)NCc1ccccc1 + chlorine, ClCl → O=CCS(=O)(=O)NCc1ccccc1Cl + hydrogen chloride, Cl	chlorination of the aromatic ring	-117.1	-116.8
O=CCS(=O)(=O)NCc1ccccc1 + methanol, CO → COC(O)CS(=O)(=O)NCc1ccccc1	addition of methanol to the carbonyl group	-66.7	-11.2